Calculated conformers of NC/N=C\CC(N)=O (isolated molecules, atoms numbered as in the SMILES, hydrogens last, ±0.004 eV):

conformer: shape | relative energy (eV)
- 1: H9-N1-C2-N3 175°; N1-C2-N3-C4 81°; N3-C4-C5-C6 -110°; C4-C5-C6-N7 77°; C5-C6-N7-H16 -173°; hydrogen bond N7-H···N1 2.08 Å | 0.000
- 2: H9-N1-C2-N3 66°; N1-C2-N3-C4 -109°; N3-C4-C5-C6 85°; C4-C5-C6-N7 129°; C5-C6-N7-H16 2°; hydrogen bond N1-H···O8 2.28 Å | 0.091
- 3: H9-N1-C2-N3 -58°; N1-C2-N3-C4 173°; N3-C4-C5-C6 172°; C4-C5-C6-N7 -148°; C5-C6-N7-H16 6° | 0.112
- 4: H9-N1-C2-N3 64°; N1-C2-N3-C4 -174°; N3-C4-C5-C6 93°; C4-C5-C6-N7 97°; C5-C6-N7-H16 180° | 0.143